Relaxed molecules, computed positions (Å). Atoms in no particular order

atom x y z
C1 1.31 2.25 0.99
H2 -1.88 0.26 2.03
N3 -0.48 0.16 0.10
O4 0.33 2.37 -2.37
B5 -1.64 -1.56 1.51
H6 -1.48 -3.41 1.07
C7 0.40 -1.77 -1.61
C8 0.24 0.49 -0.98
O9 -1.89 -2.87 1.75
H10 0.74 -2.57 -2.26
C11 -0.75 -1.15 0.26
H12 0.47 1.99 1.63
O13 -2.13 -0.61 2.34
H14 1.89 3.05 1.42
O15 0.84 2.77 -0.27
H16 1.94 1.38 0.84
H17 1.23 -0.15 -2.77
C18 0.48 1.95 -1.26
C19 0.69 -0.45 -1.89
N20 -0.32 -2.13 -0.54

Bonds of each atom but hydrogen, with their lengths:
C1: H12 1.09, H14 1.08, O15 1.44, H16 1.08
N3: C8 1.34, C11 1.35
O4: C18 1.20
B5: O9 1.36, C11 1.59, O13 1.35
C7: H10 1.09, C19 1.38, N20 1.34
C8: N3 1.34, C18 1.51, C19 1.38
O9: B5 1.36, H6 0.96
C11: N3 1.35, B5 1.59, N20 1.34
O13: H2 0.96, B5 1.35
O15: C1 1.44, C18 1.33
C18: O4 1.20, C8 1.51, O15 1.33
C19: C7 1.38, C8 1.38, H17 1.08
N20: C7 1.34, C11 1.34

Double bond: O4=C18
Aromatic bonds: N3:C8, N3:C11, C7:C19, C7:N20, C8:C19, C11:N20

SMILES: COC(=O)c1ccnc(B(O)O)n1

Atoms in the order of the SMILES: C1, O15, C18, O4, C8, C19, C7, N20, C11, B5, O13, O9, N3


atom x y z
H1 -0.18 2.95 -0.57
C2 -0.82 0.98 -0.01
C3 -1.73 -1.44 -1.78
H4 1.15 -1.42 1.32
H5 -1.85 1.16 -0.32
N6 -1.45 -1.10 -2.85
H7 2.82 0.37 1.09
N8 2.38 2.82 0.15
C9 -0.46 -0.26 0.51
C10 1.44 1.78 0.23
H11 2.17 3.50 -0.56
C12 1.80 0.55 0.77
C13 0.12 1.99 -0.15
H14 -3.18 -2.02 -0.33
H15 3.33 2.51 0.07
C16 -1.14 -2.62 0.36
N17 -1.45 -1.25 0.71
C18 -2.12 -1.85 -0.45
H19 -1.50 -3.38 1.04
C20 0.85 -0.47 0.90
H21 -0.18 -2.81 -0.11

Bonds of each atom but hydrogen, with their lengths:
C2: H5 1.09, C9 1.39, C13 1.39
C3: N6 1.16, C18 1.45
N6: C3 1.16
N8: C10 1.40, H11 1.01, H15 1.00
C9: C2 1.39, N17 1.41, C20 1.38
C10: N8 1.40, C12 1.39, C13 1.39
C12: H7 1.08, C10 1.39, C20 1.40
C13: H1 1.09, C2 1.39, C10 1.39
C16: N17 1.45, C18 1.49, H19 1.08, H21 1.09
N17: C9 1.41, C16 1.45, C18 1.47
C18: C3 1.45, H14 1.08, C16 1.49, N17 1.47
C20: H4 1.08, C9 1.38, C12 1.40

Triple bond: C3#N6
Aromatic bonds: C2:C9, C2:C13, C9:C20, C10:C12, C10:C13, C12:C20

SMILES: N#C[C@H]1CN1c1ccc(N)cc1

Atoms in the order of the SMILES: N6, C3, C18, C16, N17, C9, C2, C13, C10, N8, C12, C20